Conformers, computed (isolated molecules, atoms numbered as in the SMILES, hydrogens last, ±0.4 kJ/mol)

**COC(=O)[C@@H]1CCCC[C@@H]1C(C)C**

| conformer | shape | ΔE (kJ/mol) |
| --- | --- | --- |
| 1 | C1-O2-C3-O4 0°; O2-C3-C5-C6 -116°; C9-C10-C11-C12 177°; C3 on C5 axial; C11 on C10 equatorial | 0.0 |
| 2 | C1-O2-C3-O4 1°; O2-C3-C5-C6 -131°; C9-C10-C11-C12 81°; C3 on C5 axial; C11 on C10 equatorial | 4.1 |
| 3 | C1-O2-C3-O4 -1°; O2-C3-C5-C6 64°; C9-C10-C11-C12 177°; C3 on C5 axial; C11 on C10 equatorial | 4.7 |
| 4 | C1-O2-C3-O4 -1°; O2-C3-C5-C6 65°; C9-C10-C11-C12 -59°; C3 on C5 axial; C11 on C10 equatorial | 8.2 |
| 5 | C1-O2-C3-O4 -1°; O2-C3-C5-C6 -1°; C9-C10-C11-C12 -180°; C3 on C5 equatorial; C11 on C10 axial | 9.5 |

**COC(=O)[C@@H]1CCCC[C@H]1C(C)C**

| conformer | shape | ΔE (kJ/mol) |
| --- | --- | --- |
| 1 | C1-O2-C3-O4 0°; O2-C3-C5-C6 -120°; C9-C10-C11-C12 -63°; C3 on C5 equatorial; C11 on C10 equatorial | 0.0 |
| 2 | C1-O2-C3-O4 0°; O2-C3-C5-C6 66°; C9-C10-C11-C12 62°; C3 on C5 equatorial; C11 on C10 equatorial | 1.7 |
| 3 | C1-O2-C3-O4 1°; O2-C3-C5-C6 -121°; C9-C10-C11-C12 74°; C3 on C5 equatorial; C11 on C10 equatorial | 4.5 |
| 4 | C1-O2-C3-O4 -2°; O2-C3-C5-C6 62°; C9-C10-C11-C12 75°; C3 on C5 equatorial; C11 on C10 equatorial | 4.9 |
| 5 | C1-O2-C3-O4 0°; O2-C3-C5-C6 -41°; C9-C10-C11-C12 -58°; C3 on C5 axial; C11 on C10 axial | 10.7 |

**COC(=O)[C@@H]1CCCC[C@H]1C=O**

| conformer | shape | ΔE (kJ/mol) |
| --- | --- | --- |
| 1 | C1-O2-C3-O4 1°; O2-C3-C5-C6 -82°; C9-C10-C11-O12 115°; C3 on C5 equatorial; C11 on C10 equatorial | 0.0 |
| 2 | C1-O2-C3-O4 -3°; O2-C3-C5-C6 98°; C9-C10-C11-O12 119°; C3 on C5 equatorial; C11 on C10 equatorial | 5.0 |

**COC(=O)[C@@H]1CCCC[C@H]1Cc1ccccc1**

| conformer | shape | ΔE (kJ/mol) |
| --- | --- | --- |
| 1 | C1-O2-C3-O4 -1°; O2-C3-C5-C6 -109°; C9-C10-C11-C12 -62°; C10-C11-C12-C13 109°; C3 on C5 equatorial; C11 on C10 equatorial | 0.0 |
| 2 | C1-O2-C3-O4 -1°; O2-C3-C5-C6 -87°; C9-C10-C11-C12 66°; C10-C11-C12-C13 91°; C3 on C5 equatorial; C11 on C10 equatorial | 1.3 |
| 3 | C1-O2-C3-O4 0°; O2-C3-C5-C6 73°; C9-C10-C11-C12 -64°; C10-C11-C12-C13 -73°; C3 on C5 equatorial; C11 on C10 equatorial | 2.4 |
| 4 | C1-O2-C3-O4 3°; O2-C3-C5-C6 -113°; C9-C10-C11-C12 -170°; C10-C11-C12-C13 61°; C3 on C5 equatorial; C11 on C10 equatorial | 2.6 |

**COC(=O)[C@@H]1CCCC[C@@H]1F**

| conformer | shape | ΔE (kJ/mol) |
| --- | --- | --- |
| 1 | C1-O2-C3-O4 1°; O2-C3-C5-C6 -179°; C3 on C5 equatorial; F11 on C10 axial | 0.0 |
| 2 | C1-O2-C3-O4 -1°; O2-C3-C5-C6 0°; C3 on C5 equatorial; F11 on C10 axial | 2.2 |
| 3 | C1-O2-C3-O4 1°; O2-C3-C5-C6 -117°; C3 on C5 axial; F11 on C10 equatorial | 5.6 |

**COC(=O)[C@@H]1CCCC[C@H]1F**

| conformer | shape | ΔE (kJ/mol) |
| --- | --- | --- |
| 1 | C1-O2-C3-O4 1°; O2-C3-C5-C6 -110°; C3 on C5 equatorial; F11 on C10 equatorial | 0.0 |
| 2 | C1-O2-C3-O4 -1°; O2-C3-C5-C6 75°; C3 on C5 equatorial; F11 on C10 equatorial | 2.9 |
| 3 | C1-O2-C3-O4 0°; O2-C3-C5-C6 -52°; C3 on C5 axial; F11 on C10 axial | 2.9 |
| 4 | C1-O2-C3-O4 -1°; O2-C3-C5-C6 170°; C3 on C5 axial; F11 on C10 axial | 4.3 |